Computed geometry (gas phase, Å, at the energy minimum)

30
C12H13N3O2
C -1.21 3.20 -0.40
H -2.57 -0.41 -0.73
O 0.03 0.58 3.32
O 0.43 -0.90 1.75
C -1.62 3.59 -2.79
H 2.01 -3.36 -1.83
H 0.24 -2.70 -0.91
H 3.89 -2.16 0.90
H 3.08 -0.60 0.66
C -2.20 0.61 -0.64
C -1.67 2.73 -1.64
H 3.14 -2.00 -1.79
N -1.58 4.27 -3.72
H -2.36 0.65 2.61
N 2.05 -2.33 -0.01
C -1.75 1.06 0.60
H -0.90 2.72 1.66
N -0.18 -1.58 0.65
H -2.24 -0.78 1.56
H -0.83 4.21 -0.32
C -1.79 0.17 1.82
C 0.70 -2.18 -0.08
H 2.53 -1.70 1.93
C 2.71 -2.82 -1.21
C 2.92 -1.65 0.93
C -0.40 -0.02 2.37
H -2.52 1.08 -2.71
H 3.52 -3.50 -0.92
C -2.17 1.43 -1.75
C -1.26 2.36 0.70
SMILES: CN(C)/C=N\OC(=O)Cc1ccc(C#N)cc1

29
C11H13FN2O2
H -2.22 -2.91 -1.41
C -1.78 -2.01 -0.98
C 3.28 -0.35 0.98
H -0.73 -2.19 -0.75
H -0.55 -1.51 -3.42
H 2.35 -2.26 1.18
H -1.73 1.13 -2.23
C 0.85 0.76 1.68
O -1.41 2.00 -0.11
C 1.00 -0.63 1.60
H -2.23 -2.05 -3.66
H 4.03 1.65 0.83
H -0.38 1.89 3.03
H 1.83 2.65 1.46
H -1.23 0.59 2.16
N -1.49 0.58 -0.24
H 0.15 -1.27 1.80
C -1.70 0.33 -1.48
C 1.94 1.57 1.40
H -2.30 -1.77 -0.06
C 3.17 1.02 1.05
C -0.48 1.37 2.08
N -1.94 -0.93 -1.93
O -0.81 3.60 1.27
H -1.80 -0.36 -3.93
C -0.91 2.42 1.08
C 2.22 -1.19 1.25
F 4.47 -0.89 0.64
C -1.61 -1.23 -3.30
SMILES: CN(C)/C=N/OC(=O)Cc1ccc(F)cc1

29
C11H13FN2O2
C -0.41 3.29 0.03
C 2.40 -1.97 -2.49
H 0.43 2.92 3.29
H -3.21 0.18 1.52
H 3.19 -1.38 -2.02
O -0.79 -1.65 0.22
H -2.78 0.09 -0.20
C -0.88 1.60 2.19
C -1.65 -1.14 1.14
O -1.74 -1.72 2.19
C 1.58 -2.87 -0.37
H 0.69 -3.33 0.05
H 2.80 -2.95 -2.75
N -0.78 -0.94 -1.02
H -0.22 3.96 -0.79
H -1.06 0.94 3.03
C -0.05 2.70 2.35
H 2.08 -1.48 -3.40
N 1.26 -2.14 -1.59
C -1.48 1.33 0.96
C -2.39 0.13 0.81
C 0.17 3.53 1.26
H -1.69 1.97 -1.07
H 0.25 -0.73 -2.68
H 2.03 -2.22 0.38
H 2.29 -3.65 -0.63
C -1.24 2.18 -0.11
C 0.24 -1.26 -1.73
F 0.97 4.59 1.41
SMILES: CN(C)/C=N\OC(=O)Cc1ccc(F)cc1

31
C11H15N3O2
H 0.12 -1.01 -0.41
C 2.29 1.03 1.07
H 2.15 1.41 -2.29
H -3.45 -2.43 -0.49
C -2.69 -1.76 -0.13
C -2.28 1.57 0.09
C 0.58 1.93 -0.92
H -1.41 3.46 0.38
C -0.25 -1.64 0.41
O -2.16 0.31 0.58
C 1.84 1.44 -1.26
N -1.47 -2.34 0.05
H 4.33 0.78 -1.47
N -3.16 -0.58 0.06
H 4.63 0.48 0.13
H -0.66 -4.26 0.01
C 2.71 0.99 -0.26
H 2.95 0.68 1.85
H -0.73 -3.48 -1.57
N 3.95 0.43 -0.60
C -1.24 2.45 0.74
H -0.08 2.27 -1.71
H -0.41 -1.01 1.28
H 0.71 1.54 2.42
H -1.39 2.43 1.82
C -1.26 -3.61 -0.62
H 0.50 -2.38 0.64
H -2.21 -4.10 -0.82
C 0.15 1.97 0.40
O -3.06 1.92 -0.75
C 1.02 1.52 1.39
SMILES: CN(C)/C=N\OC(=O)Cc1ccc(N)cc1

26
C9H12N2O3
H 2.36 -0.12 -1.01
N -1.41 -1.72 0.73
C 1.00 0.33 -2.60
H 1.29 2.49 2.51
C 0.31 3.22 0.65
H 0.05 -0.55 1.63
H -0.32 4.04 0.95
C 0.50 2.71 -0.68
H -1.84 -3.78 0.93
N 0.01 -0.82 -0.83
O 1.05 0.66 -3.75
C -1.11 -1.38 -0.54
C 2.00 0.75 -1.55
H -3.09 -2.80 0.16
H -1.87 -1.56 -1.30
H -0.84 -1.63 2.72
C 1.09 2.48 1.46
C -2.34 -2.81 0.94
H 2.82 1.22 -2.08
H -2.84 -2.69 1.90
C 1.39 1.69 -0.56
O 1.76 1.53 0.74
O -0.03 -0.46 -2.22
H 0.41 -2.28 1.64
H 0.05 3.05 -1.59
C -0.39 -1.54 1.74
SMILES: CN(C)/C=N/OC(=O)Cc1ccco1

26
C9H12N2O3
C 0.45 -0.83 1.19
H 2.55 0.30 3.58
C 1.51 1.39 1.59
O 0.18 1.53 -0.20
H -1.98 2.09 -1.95
N 1.19 0.14 2.00
H -0.44 -0.39 0.77
H -0.86 1.65 -3.24
O -0.39 -0.81 -2.22
O 0.73 3.03 -1.81
H 2.22 1.89 2.24
H 0.17 -1.65 1.84
C -2.08 -1.96 -1.31
N 1.15 2.17 0.63
H 2.84 -1.09 2.51
C 0.06 2.13 -1.41
H 1.07 -1.22 0.38
C -0.85 -2.05 -1.86
C -1.09 1.51 -2.18
C 2.06 -0.47 2.98
C -2.42 -0.57 -1.32
H -3.32 -0.11 -0.96
H -0.19 -2.87 -2.08
H 1.48 -1.10 3.65
C -1.36 0.08 -1.88
H -2.68 -2.78 -0.95
SMILES: CN(C)/C=N\OC(=O)Cc1ccco1